**Calculated vibrations (gas phase, harmonic)**

**C[S@](=O)C[C@@H](C#N)C(=O)O, C5H7NO3S**

Frequencies (harmonic, cm-1): 46, 76, 107, 121, 137, 217, 237, 252, 295, 345, 389, 422, 477, 538, 576, 631, 693, 718, 743, 813, 916, 955, 992, 1018, 1090, 1101, 1153, 1208, 1237, 1297, 1333, 1343, 1420, 1459, 1463, 1476, 1824, 2295, 3047, 3086, 3098, 3150, 3154, 3173, 3772
Zero-point energy: 322.4 kJ/mol
Entropy at 298.15 K (vibrations below 60 cm^-1 counted as 60): 431.1 J/(mol K)
Rotational constants (GHz): 1.777, 0.845, 0.719

**C[S@](=O)C[C@H](C#N)[S@](C)=O, C5H9NO2S2**

Frequencies (harmonic, cm-1): 38, 65, 83, 120, 164, 187, 196, 216, 228, 299, 306, 334, 338, 422, 454, 466, 546, 672, 681, 707, 771, 806, 936, 949, 958, 970, 1013, 1090, 1110, 1127, 1157, 1218, 1294, 1335, 1341, 1359, 1450, 1457, 1461, 1473, 1477, 2281, 3031, 3048, 3049, 3049, 3128, 3153, 3158, 3161, 3164
Zero-point energy: 367.8 kJ/mol
Entropy at 298.15 K (vibrations below 60 cm^-1 counted as 60): 457.3 J/(mol K)
Rotational constants (GHz): 1.510, 0.683, 0.544

**C[S@@](=O)C[C@@H](C#N)[S@](C)=O, C5H9NO2S2**

Frequencies (harmonic, cm-1): 34, 54, 86, 118, 139, 180, 218, 221, 235, 288, 304, 334, 352, 368, 437, 469, 558, 663, 696, 710, 780, 805, 943, 950, 955, 971, 1010, 1092, 1108, 1126, 1144, 1199, 1297, 1337, 1342, 1359, 1451, 1456, 1461, 1473, 1478, 2282, 3038, 3044, 3049, 3060, 3132, 3154, 3154, 3161, 3166
Zero-point energy: 367.5 kJ/mol
Entropy at 298.15 K (vibrations below 60 cm^-1 counted as 60): 459.4 J/(mol K)
Rotational constants (GHz): 1.539, 0.658, 0.536

**C[S@](=O)C[C@H](C#N)c1ccc([N+](=O)[O-])cc1, C10H10N2O3S**

Frequencies (harmonic, cm-1): 30, 41, 58, 64, 91, 103, 123, 152, 198, 219, 242, 268, 329, 339, 359, 378, 408, 418, 491, 511, 532, 557, 637, 667, 703, 706, 730, 764, 778, 856, 867, 878, 913, 949, 968, 989, 1003, 1011, 1036, 1055, 1105, 1126, 1133, 1155, 1204, 1216, 1251, 1310, 1328, 1338, 1345, 1364, 1386, 1446, 1454, 1458, 1476, 1536, 1589, 1651, 1657, 2294, 3043, 3050, 3073, 3122, 3150, 3162, 3186, 3192, 3236, 3236
Zero-point energy: 500.6 kJ/mol
Entropy at 298.15 K (vibrations below 60 cm^-1 counted as 60): 528.8 J/(mol K)
Rotational constants (GHz): 0.765, 0.266, 0.220

**C[S@](=O)C[C@@H](C#N)c1ccc([N+](=O)[O-])cc1, C10H10N2O3S**

Frequencies (harmonic, cm-1): 24, 37, 46, 55, 64, 105, 131, 156, 197, 211, 237, 256, 326, 338, 350, 378, 395, 417, 500, 516, 533, 572, 638, 674, 695, 704, 726, 772, 806, 851, 855, 873, 885, 950, 962, 989, 998, 1001, 1036, 1075, 1111, 1125, 1134, 1154, 1203, 1223, 1248, 1303, 1332, 1338, 1344, 1370, 1387, 1444, 1452, 1455, 1475, 1536, 1590, 1651, 1658, 2295, 3043, 3049, 3058, 3124, 3149, 3161, 3183, 3194, 3236, 3236
Zero-point energy: 500.0 kJ/mol
Entropy at 298.15 K (vibrations below 60 cm^-1 counted as 60): 532.5 J/(mol K)
Rotational constants (GHz): 1.101, 0.200, 0.183

**C[S@](=O)C[C@H](F)C#N, C4H6FNOS**

Frequencies (harmonic, cm-1): 44, 94, 137, 185, 228, 258, 271, 337, 375, 480, 515, 575, 684, 722, 824, 944, 958, 978, 1063, 1100, 1112, 1185, 1268, 1341, 1364, 1391, 1442, 1457, 1474, 2298, 3053, 3073, 3078, 3140, 3155, 3178
Zero-point energy: 261.9 kJ/mol
Entropy at 298.15 K (vibrations below 60 cm^-1 counted as 60): 391.6 J/(mol K)
Rotational constants (GHz): 3.501, 1.007, 0.904